Calculated positions (Å), displacements from the relaxed shape (Å), forces (eV/Å, ±0.009) and work on the way back, half of force times distance (eV), distorted molecules. Atoms in the order of the SMILES, hydrogens last

N#CC[C@@H]1C=C[C@H](c2ccc(Cl)cc2)C=C1

Positions:
N1 1.946 -0.478 -2.748
C2 1.903 0.593 -2.133
C3 2.375 2.074 -1.719
C4 1.542 2.254 -0.401
C5 1.956 1.222 0.609
C6 1.015 0.513 1.253
C7 -0.493 0.624 1.035
C8 -1.143 -0.696 0.908
C9 -0.499 -1.611 -0.401
C10 -0.981 -2.809 -0.432
C11 -2.028 -3.410 0.357
Cl12 -2.570 -5.072 0.285
C13 -2.337 -2.608 1.378
C14 -2.020 -1.225 1.606
C15 -0.709 1.526 0.041
C16 -0.077 2.300 -0.679
H17 3.470 2.084 -1.372
H18 2.163 2.814 -2.491
H19 1.656 3.106 -0.139
H20 3.002 1.191 0.769
H21 1.350 0.136 2.113
H22 -1.098 1.002 2.012
H23 0.108 -0.872 -1.062
H24 -0.647 -3.438 -1.422
H25 -3.302 -3.023 2.196
H26 -2.380 -0.789 2.344
H27 -2.039 1.712 -0.493
H28 -0.272 3.016 -1.376

Displacements:
N1 0.081 -0.107 -0.112
C2 -0.186 -0.091 0.087
C3 0.022 0.060 -0.046
C4 0.031 -0.043 0.009
C5 0.095 -0.121 -0.083
C6 0.049 -0.083 -0.085
C7 0.015 0.012 -0.017
C8 -0.111 0.093 0.115
C9 0.068 -0.086 -0.103
C10 0.059 -0.002 0.108
C11 -0.043 -0.054 0.040
Cl12 0.007 -0.114 0.263
C13 0.126 0.037 -0.030
C14 -0.041 0.136 -0.031
C15 0.137 -0.010 0.124
C16 -0.124 0.015 0.049
H17 0.055 -0.001 0.067
H18 0.030 0.061 -0.048
H19 -0.140 -0.203 -0.037
H20 0.093 -0.078 -0.190
H21 0.052 0.215 -0.005
H22 -0.075 0.027 0.062
H23 -0.062 0.228 -0.096
H24 0.033 -0.061 -0.038
H25 -0.106 0.066 0.132
H26 -0.032 0.012 -0.143
H27 -0.151 0.139 -0.115
H28 0.010 0.093 0.164

Forces:
N1 -0.703 5.398 3.494
C2 2.601 -2.809 -4.045
C3 -0.849 -2.699 1.744
C4 -2.912 -9.215 -4.815
C5 -2.401 1.126 -1.083
C6 -0.460 2.142 -1.522
C7 0.206 -1.454 5.514
C8 7.511 0.297 -8.704
C9 -0.698 7.280 3.853
C10 0.146 -5.648 -5.687
C11 1.717 0.786 0.696
Cl12 0.448 1.000 -0.342
C13 -6.025 -1.158 4.215
C14 -0.908 -7.390 -2.489
C15 -10.680 0.430 -3.032
C16 8.959 1.284 -0.879
H17 -1.464 -0.325 -1.101
H18 0.035 -0.375 -0.015
H19 2.216 10.575 3.952
H20 0.784 -0.421 0.700
H21 0.883 -2.554 3.072
H22 1.806 -0.171 -1.585
H23 -0.842 -2.489 0.890
H24 -0.742 1.197 2.469
H25 3.138 1.055 -2.483
H26 -3.534 3.727 6.695
H27 3.134 -1.032 2.225
H28 -1.365 1.446 -1.738

Work:
N1 0.513
C2 0.290
C3 0.130
C4 -0.131
C5 0.137
C6 0.035
C7 0.054
C8 0.904
C9 0.535
C10 0.297
C11 0.044
Cl12 0.100
C13 0.464
C14 0.445
C15 0.922
C16 0.567
H17 0.077
H18 0.011
H19 1.302
H20 0.014
H21 0.259
H22 0.119
H23 0.300
H24 0.096
H25 0.295
H26 0.400
H27 0.436
H28 0.082

Sum of the work: 8.699 eV. Energy above the relaxed shape: 9.325 eV

NCCC(=O)C(=O)Cc1ccc(C(F)(F)F)cc1

Positions:
N1 2.009 0.279 -0.178
C2 2.556 1.549 0.213
C3 1.992 2.592 -0.782
C4 0.483 2.480 -0.806
O5 -0.244 3.036 0.012
C6 -0.114 1.563 -1.865
O7 0.493 1.349 -2.826
C8 -1.515 1.045 -1.578
C9 -1.445 -0.078 -0.597
C10 -1.568 0.198 0.781
C11 -1.453 -0.879 1.696
C12 -1.205 -2.172 1.236
C13 -1.010 -3.331 2.171
F14 0.295 -3.673 2.248
F15 -1.353 -2.952 3.423
F16 -1.701 -4.387 1.834
C17 -1.077 -2.375 -0.179
C18 -1.200 -1.382 -1.052
H19 2.321 -0.450 0.526
H20 2.407 -0.032 -1.105
H21 3.614 1.649 0.253
H22 2.157 1.751 1.204
H23 2.375 2.445 -1.756
H24 2.237 3.634 -0.416
H25 -1.941 0.722 -2.565
H26 -2.123 1.872 -1.196
H27 -1.776 1.201 1.112
H28 -1.557 -0.719 2.726
H29 -0.871 -3.414 -0.499
H30 -1.110 -1.544 -2.085

Displacements:
N1 -0.030 0.029 0.006
C2 0.006 -0.012 0.003
C3 -0.008 -0.021 -0.031
C4 -0.019 0.002 -0.030
O5 -0.015 0.006 -0.003
C6 -0.003 -0.014 -0.005
O7 -0.022 0.023 0.036
C8 -0.006 -0.020 0.015
C9 -0.001 -0.010 0.001
C10 0.003 0.029 0.013
C11 -0.013 -0.007 0.016
C12 -0.022 -0.016 0.012
C13 -0.016 -0.041 -0.013
F14 0.007 0.015 0.016
F15 -0.004 0.016 -0.007
F16 0.011 -0.021 0.002
C17 -0.015 0.034 -0.039
C18 -0.010 -0.016 -0.009
H19 0.030 0.009 0.035
H20 -0.016 -0.002 -0.028
H21 -0.028 0.018 0.015
H22 -0.022 -0.025 -0.008
H23 -0.025 -0.008 -0.005
H24 -0.017 0.021 -0.010
H25 -0.023 -0.003 -0.023
H26 -0.010 -0.006 -0.001
H27 -0.018 0.026 -0.006
H28 -0.017 -0.035 -0.013
H29 0.001 0.000 -0.009
H30 -0.023 0.010 0.019

Forces:
N1 1.217 -2.601 -0.214
C2 -1.438 1.037 -0.431
C3 -0.310 1.543 1.922
C4 -0.149 0.402 1.438
O5 0.662 -0.449 -0.865
C6 -2.624 1.069 3.633
O7 2.394 -1.139 -4.116
C8 -0.502 0.199 -1.255
C9 -0.230 0.481 1.035
C10 0.082 -1.554 -0.649
C11 0.148 -0.116 -1.531
C12 0.057 0.689 -1.550
C13 0.676 1.849 0.641
F14 -0.282 -0.264 -0.185
F15 -0.116 -0.510 -0.218
F16 -0.324 -0.790 -0.093
C17 0.363 -3.136 2.821
C18 -0.327 2.210 -0.088
H19 -0.625 1.008 -1.271
H20 -0.542 0.433 1.354
H21 1.053 -0.127 -0.036
H22 0.021 0.254 0.091
H23 0.521 -0.201 -0.996
H24 -0.175 -1.117 -0.485
H25 0.388 0.157 0.911
H26 0.173 -0.190 0.017
H27 0.065 0.068 0.087
H28 -0.131 0.301 1.229
H29 -0.166 0.739 0.016
H30 0.120 -0.245 -1.211

Work:
N1 0.057
C2 0.011
C3 0.045
C4 0.020
O5 0.005
C6 0.013
O7 0.114
C8 0.010
C9 0.002
C10 0.027
C11 0.013
C12 0.015
C13 0.047
F14 0.004
F15 0.003
F16 -0.006
C17 0.111
C18 0.016
H19 0.027
H20 0.015
H21 0.016
H22 0.004
H23 0.003
H24 0.008
H25 0.015
H26 0.000
H27 0.000
H28 0.012
H29 0.000
H30 0.014

Sum of the work: 0.620 eV. Energy above the relaxed shape: 0.609 eV

CCSSCOC

Positions:
C1 -0.458 -1.846 -1.550
C2 0.872 -1.265 -1.092
S3 1.322 0.305 -1.777
S4 -0.149 1.570 -1.018
C5 0.522 1.958 0.629
O6 0.537 0.929 1.576
C7 -0.810 0.621 1.959
H8 -0.718 -2.822 -1.102
H9 -1.307 -1.108 -1.321
H10 -0.429 -1.989 -2.661
H11 0.870 -1.188 0.055
H12 1.641 -1.953 -1.367
H13 1.588 2.245 0.467
H14 -0.063 2.810 0.940
H15 -0.702 -0.144 2.693
H16 -1.412 0.249 1.156
H17 -1.264 1.476 2.393

Displacements:
C1 0.020 -0.026 0.018
C2 0.025 0.023 -0.031
S3 0.018 -0.022 -0.013
S4 -0.022 -0.001 0.010
C5 -0.023 -0.014 0.012
O6 0.034 0.002 0.035
C7 0.000 0.002 -0.009
H8 -0.019 -0.041 0.004
H9 -0.022 0.022 0.004
H10 0.027 -0.039 -0.012
H11 0.005 0.006 0.033
H12 -0.033 -0.018 -0.008
H13 -0.001 -0.003 -0.025
H14 -0.022 -0.023 -0.018
H15 0.022 0.023 -0.017
H16 0.011 -0.022 0.022
H17 0.021 -0.019 -0.025

Forces:
C1 -1.360 0.910 -0.923
C2 -1.141 -0.692 2.561
S3 -0.371 0.994 -0.072
S4 0.421 -0.610 -0.232
C5 1.815 -0.102 -0.522
O6 -1.033 0.228 -0.532
C7 1.313 -0.453 0.199
H8 0.360 0.515 0.013
H9 1.160 -1.098 -0.334
H10 -0.155 0.145 0.880
H11 0.178 -0.046 -1.660
H12 0.822 -0.292 -0.193
H13 -0.880 -0.103 0.199
H14 -0.266 0.398 0.331
H15 -0.131 -0.529 0.595
H16 -0.209 -0.133 -0.719
H17 -0.522 0.869 0.409

Work:
C1 0.034
C2 0.062
S3 0.014
S4 0.005
C5 0.023
O6 0.027
C7 0.001
H8 0.014
H9 0.026
H10 0.010
H11 0.027
H12 0.010
H13 0.002
H14 0.005
H15 0.013
H16 0.008
H17 0.019

Sum of the work: 0.299 eV. Energy above the relaxed shape: 0.306 eV